# Geometry (calculated, isolated molecules, Å, at the energy minimum)

## CC(C)(C)[C@@H]1CSCC[C@@H](/C=N/O)[C@@H]1NN, C11H23N3OS

Rotational constants (GHz): 0.595, 0.362, 0.267

39
C11H23N3OS
C -0.671 -1.227 -1.692
C -0.732 -0.466 -0.336
H -0.235 0.453 3.593
H -2.295 -2.553 -1.113
H 1.872 2.408 -0.257
H 2.124 -0.203 2.894
N 1.605 0.439 -0.627
H 0.344 1.727 1.297
C -2.041 -1.873 -1.928
N 1.333 1.821 -0.886
H -1.186 -1.188 0.350
C 0.361 -2.353 -1.616
H -0.424 -0.913 -3.807
H -0.816 -0.786 2.499
H 2.527 0.350 -0.215
H 1.077 -1.111 0.575
C -0.342 -0.331 -2.888
H -2.839 -1.136 -2.008
H 1.634 2.013 -1.831
C -1.688 0.740 -0.365
H -2.027 -2.445 -2.857
H 0.169 -3.002 -0.759
C 1.846 0.659 2.287
N 2.667 1.621 2.132
H -1.032 0.509 -2.969
C -0.594 0.281 2.575
C -1.867 1.106 2.415
C 0.520 0.693 1.597
H -2.315 0.716 -1.254
H -1.607 2.166 2.408
H -1.148 1.684 -0.389
O 3.865 1.371 2.826
H -2.530 0.938 3.263
S -2.897 0.735 0.980
H 1.373 -1.960 -1.543
H 4.364 2.177 2.678
H 0.301 -2.968 -2.516
C 0.635 -0.147 0.300
H 0.671 0.056 -2.815

## CC(C)(C)[C@@H]1CSCC[C@@H](/C=N\O)[C@@H]1NN, C11H23N3OS

Rotational constants (GHz): 0.521, 0.440, 0.360

39
C11H23N3OS
H 2.295 -1.434 -1.236
C 0.442 0.146 2.632
H -1.034 -3.177 -1.140
H -1.866 -1.025 -2.335
H 3.336 -0.510 2.674
H 1.874 2.607 -1.343
C 0.140 -1.364 -1.535
C 1.577 -1.096 -1.987
C 0.541 0.618 0.118
H -0.634 -1.353 -3.543
C -2.281 1.388 1.690
O 2.619 -0.021 2.265
H 1.616 0.449 0.049
H -2.064 -1.690 -0.219
C -0.919 2.067 1.755
H 0.675 -3.311 -0.721
N 1.506 -0.449 3.013
C -0.106 -0.762 -0.121
H -0.746 1.828 -0.920
H 1.778 -1.642 -2.909
H 1.204 3.060 0.072
N 0.991 2.785 -0.883
S -2.660 0.549 0.136
H -0.693 0.229 -2.756
C -1.573 -0.887 0.326
H -0.897 2.869 1.015
H -3.061 2.139 1.809
H -2.413 0.664 2.496
C -0.027 -2.886 -1.440
H -0.837 2.550 2.734
N 0.234 1.581 -0.931
H -1.628 -1.162 1.380
C -0.824 -0.838 -2.600
H 0.449 -1.423 0.555
H 0.167 -3.341 -2.411
H 1.185 1.851 1.732
C 0.327 1.192 1.563
H 1.737 -0.037 -2.178
H -0.431 -0.164 3.193

## CC(C)(C)[C@@H]1CSCC[C@@H](/C=N\O)[C@H]1NN, C11H23N3OS

Rotational constants (GHz): 0.514, 0.397, 0.338

39
C11H23N3OS
H 1.549 -1.027 -1.108
H 2.168 2.679 -0.294
C -1.149 -0.123 -0.853
C 3.182 0.574 1.015
H -0.307 0.112 -1.506
N -2.426 1.485 -2.246
H 1.503 1.174 3.037
C -1.702 -1.485 -1.309
H -0.005 -2.182 -2.440
C 1.403 -1.406 -0.095
C 0.826 -0.350 0.849
H 3.574 0.117 0.107
H -0.837 0.998 0.923
H 1.778 1.267 -1.269
C -2.179 0.942 -1.117
H -3.164 -0.569 2.541
C 1.517 1.806 -0.357
H -3.379 -0.982 0.977
C 1.330 1.755 2.130
H 3.349 -0.113 1.847
H -1.092 -3.461 -1.912
C -0.673 -0.037 0.626
H -2.789 1.313 -0.303
H 0.493 2.168 -0.458
H -2.390 -1.888 -0.563
H 3.765 1.477 1.205
C -0.632 -2.519 -1.613
H 1.948 2.654 2.181
O -1.608 0.945 -3.261
H 0.288 2.071 2.129
C 1.700 0.938 0.889
N -1.443 -0.811 1.595
H -1.873 1.464 -4.023
S 0.449 -2.941 -0.231
H 2.378 -1.723 0.268
H 0.878 -0.776 1.855
H -1.337 -1.802 1.399
H -2.279 -1.326 -2.222
N -2.817 -0.417 1.605